Reaction energies, computed (isolated molecules, 298.15 K, machine-learned potential, ±0.7 kcal/mol)

reaction: reaction enthalpy (kcal/mol)
COC(=O)C1CC(OC)CCC1=O + ClCl (chlorine) = COC(=O)C1C(=O)CCC(OC)C1Cl + Cl (hydrogen chloride): -28.1
COC(=O)C1CC(OC)CCC1=O + CO (methanol) = COC(=O)C1CC(OC)CCC1(O)OC: -11.1
COC(=O)C1CC(OC)CCC1=O + C#N (hydrogen cyanide) = COC(=O)C1CC(OC)CCC1(O)C#N: -15.3
COC(=O)C1CC(OC)CCC1=O + O (water) = COC(=O)C1CC(OC)CCC1(O)O: -10.3
COC(=O)C1CC(OC)CCC1=O + CN (methylamine) = CN=C1CCC(OC)CC1C(=O)OC + O (water): -0.2
COC(=O)C1CC(OC)CCC1=O + NO (hydroxylamine) = COC(=O)C1CC(OC)CCC1=NO + O (water): -11.6
COC(=O)C1CC(OC)CCC1=O + ClCl (chlorine) = COC(=O)C1CC(OC)CC(Cl)C1=O + Cl (hydrogen chloride): -26.2
COC(=O)C1CC(OC)CCC1=O + [H][H] (hydrogen) = COC(=O)C1CC(OC)CCC1O: -17.5
COCNC(=O)CN + C (methane) = CCN (ethylamine) + COCNC=O: 12.1
COCNC(=O)CN + C (methane) = CN (methylamine) + COCNC(C)=O: 6.2
COCNC(=O)CN + ClCl (chlorine) = COC(Cl)NC(=O)CN + Cl (hydrogen chloride): -32.1
COCNC(=O)CN + ClCl (chlorine) = COCNC(=O)C(N)Cl + Cl (hydrogen chloride): -31.1
COCNC(=O)CN + O (water) = COCN + NCC(=O)O (glycine): 5.6
Nc1nccc(S)n1 + ClCl (chlorine) = Nc1nc(S)cc(Cl)n1 + Cl (hydrogen chloride): -31.0
Nc1nccc(S)n1 + ClCl (chlorine) = Nc1ncc(Cl)c(S)n1 + Cl (hydrogen chloride): -27.1
Nc1nccc(S)n1 + O[N+](=O)[O-] (nitric acid) = Nc1nc(S)cc([N+](=O)[O-])n1 + O (water): -27.4
Nc1nccc(S)n1 + O[N+](=O)[O-] (nitric acid) = Nc1ncc([N+](=O)[O-])c(S)n1 + O (water): -27.6
C=CC(CC(=O)O)SC#N + O (water) = CC(O)C(CC(=O)O)SC#N: -12.9
C=CC(CC(=O)O)SC#N + Cl (hydrogen chloride) = N#CSC(CCCl)CC(=O)O: -15.1
C=CC(CC(=O)O)SC#N + C (methane) = C=CC (propene) + N#CSCCC(=O)O: 3.6
C=CC(CC(=O)O)SC#N + ClCl (chlorine) = C=CC(Cl)(CC(=O)O)SC#N + Cl (hydrogen chloride): -23.7
C=CC(CC(=O)O)SC#N + BrBr (bromine) = N#CSC(CC(=O)O)C(Br)CBr: -26.1
C=CC(CC(=O)O)SC#N + ClCl (chlorine) = C=CC(SC#N)C(Cl)C(=O)O + Cl (hydrogen chloride): -22.6
C=CC(CC(=O)O)SC#N = C=CC(C)SC#N + O=C=O (carbon dioxide): -7.7
C=CC(CC(=O)O)SC#N + OO (hydrogen peroxide) = C=CC(CC(=O)O)S(=O)C#N + O (water): -41.0